**Bond dissociation enthalpy by substituent, calculated (gas phase, 298.15 K, machine-learned potential, ±0.5 kcal/mol)**

substituent,molecule,product,bond dissociation enthalpy (kcal/mol)
ethynyl,C#CCOc1cccc(C#N)c1,C#CCOc1[c]ccc(C#N)c1 + [H],113.4
H,COc1cccc(C#N)c1,COc1[c]ccc(C#N)c1 + [H],113.3
trifluoromethyl,N#Cc1cccc(OCC(F)(F)F)c1,N#Cc1cc[c]c(OCC(F)(F)F)c1 + [H],113.4
cyano,N#CCOc1cccc(C#N)c1,N#CCOc1[c]ccc(C#N)c1 + [H],113.0
acetamido,CC(=O)NCOc1cccc(C#N)c1,CC(=O)NCOc1[c]ccc(C#N)c1 + [H],114.0
methylsulfonyl,CS(=O)(=O)COc1cccc(C#N)c1,CS(=O)(=O)COc1[c]ccc(C#N)c1 + [H],113.4
mercapto,N#Cc1cccc(OCS)c1,N#Cc1cc[c]c(OCS)c1 + [H],112.5
methylthio,CSCOc1cccc(C#N)c1,CSCOc1[c]ccc(C#N)c1 + [H],112.4
carbamoyl,N#Cc1cccc(OCC(N)=O)c1,N#Cc1cc[c]c(OCC(N)=O)c1 + [H],113.4
hydroxy,N#Cc1cccc(OCO)c1,N#Cc1cc[c]c(OCO)c1 + [H],113.8
amino,N#Cc1cccc(OCN)c1,N#Cc1cc[c]c(OCN)c1 + [H],112.4
dimethylamino,CN(C)COc1cccc(C#N)c1,CN(C)COc1[c]ccc(C#N)c1 + [H],112.8
benzyl,N#Cc1cccc(OCCc2ccccc2)c1,N#Cc1cc[c]c(OCCc2ccccc2)c1 + [H],113.3
chloro,N#Cc1cccc(OCCl)c1,N#Cc1cc[c]c(OCCl)c1 + [H],113.4
nitro,N#Cc1cccc(OC[N+](=O)[O-])c1,N#Cc1cc[c]c(OC[N+](=O)[O-])c1 + [H],113.1
fluoro,N#Cc1cccc(OCF)c1,N#Cc1cc[c]c(OCF)c1 + [H],113.9
methoxy,COCOc1cccc(C#N)c1,COCOc1[c]ccc(C#N)c1 + [H],113.7
tert-butyl,CC(C)(C)COc1cccc(C#N)c1,CC(C)(C)COc1[c]ccc(C#N)c1 + [H],113.3
methoxycarbonyl,COC(=O)COc1cccc(C#N)c1,COC(=O)COc1[c]ccc(C#N)c1 + [H],113.4
cyclopropyl,N#Cc1cccc(OCC2CC2)c1,N#Cc1cc[c]c(OCC2CC2)c1 + [H],113.2
methyl,CCOc1cccc(C#N)c1,CCOc1[c]ccc(C#N)c1 + [H],113.3
vinyl,C=CCOc1cccc(C#N)c1,C=CCOc1[c]ccc(C#N)c1 + [H],113.3
carboxy,N#Cc1cccc(OCC(=O)O)c1,N#Cc1cc[c]c(OCC(=O)O)c1 + [H],113.0
formyl,N#Cc1cccc(OCC=O)c1,N#Cc1cc[c]c(OCC=O)c1 + [H],113.3
acetyl,CC(=O)COc1cccc(C#N)c1,CC(=O)COc1[c]ccc(C#N)c1 + [H],113.3
bromo,N#Cc1cccc(OCBr)c1,N#Cc1cc[c]c(OCBr)c1 + [H],113.3
isopropyl,CC(C)COc1cccc(C#N)c1,CC(C)COc1[c]ccc(C#N)c1 + [H],113.3
phenyl,N#Cc1cccc(OCc2ccccc2)c1,N#Cc1cc[c]c(OCc2ccccc2)c1 + [H],113.1
hydroxymethyl,N#Cc1cccc(OCCO)c1,N#Cc1cc[c]c(OCCO)c1 + [H],113.3
ethyl,CCCOc1cccc(C#N)c1,CCCOc1[c]ccc(C#N)c1 + [H],113.3
acetoxy,CC(=O)OCOc1cccc(C#N)c1,CC(=O)OCOc1[c]ccc(C#N)c1 + [H],113.8
aminomethyl,N#Cc1cccc(OCCN)c1,N#Cc1cc[c]c(OCCN)c1 + [H],113.3